Computed deprotonation enthalpies of COC1CCCC(SC)N1 (gas phase, 298.15 K, ±0.02 eV)

ion formed	atom	deprotonation enthalpy (eV)
COC1CCCC(SC)[N-]1	N	16.264